Computed bonds broken and formed (gas phase, 298.15 K, bond dissociation enthalpies in kJ/mol, from a machine-learned potential, ±2 kJ/mol)

CC#CCOC(C)=O + chloromethane (CCl) -> CCC#CCOC(C)=O + hydrogen chloride (Cl): ΔH -29 kJ/mol
  broken: C-H in CC#CCOC(C)=O 382, C-Cl in chloromethane (CCl) 350
  formed: C-C in CCC#CCOC(C)=O 330, H-Cl in hydrogen chloride (Cl) 431

CC(=O)c1cncnc1 + hydrogen ([H][H]) -> methane (C) + O=Cc1cncnc1: ΔH -24 kJ/mol
  broken: C-C in CC(=O)c1cncnc1 360, H-H in hydrogen ([H][H]) 435
  formed: C-H in methane (C) 438, C-H in O=Cc1cncnc1 381

CC(=O)c1cnc(-c2ccccc2)nc1 + hydrogen fluoride (F) -> fluoromethane (CF) + O=Cc1cnc(-c2ccccc2)nc1: ΔH 88 kJ/mol
  broken: C-C in CC(=O)c1cnc(-c2ccccc2)nc1 359, F-H in hydrogen fluoride (F) 570
  formed: C-F in fluoromethane (CF) 461, C-H in O=Cc1cnc(-c2ccccc2)nc1 380